Calculated conformers (isolated molecules, atoms numbered as in the SMILES, hydrogens last, ±0.4 kJ/mol)

CCN1CC[C@H](C=O)C[C@@]2(C#N)CC[C@@H]12

conformer: shape | energy above the lowest (kJ/mol)
1: C1-C2-N3-C4 -73°; C5-C6-C7-O8 9° | 0.00
2: C1-C2-N3-C4 65°; C5-C6-C7-O8 9° | 3.33
3: C1-C2-N3-C4 -66°; C5-C6-C7-O8 103° | 4.83
4: C1-C2-N3-C4 -74°; C5-C6-C7-O8 0° | 7.15
5: C1-C2-N3-C4 -67°; C5-C6-C7-O8 -125° | 7.90

CSCC#CCC(N)=O

1: C1-S2-C3-C4 64°; C5-C6-C7-N8 5°; C6-C7-N8-H17 177° | 0.00
2: C1-S2-C3-C4 -180°; C5-C6-C7-N8 -1°; C6-C7-N8-H17 1° | 6.69

O[C@H]1COCC[C@]1(O)Oc1cnsc1

1: H15-O1-C2-C3 169°; C6-C7-O8-H23 159°; C6-C7-O9-C10 60°; C7-O9-C10-C11 -152°; O1 on C2 equatorial; O8 on C7 axial; O9 on C7 equatorial; hydrogen bond O8-H···O1 2.14 Å | 0.00
2: H15-O1-C2-C3 170°; C6-C7-O8-H23 158°; C6-C7-O9-C10 52°; C7-O9-C10-C11 52°; O1 on C2 equatorial; O8 on C7 axial; O9 on C7 equatorial; hydrogen bond O8-H···O1 2.14 Å | 2.81
3: H15-O1-C2-C3 170°; C6-C7-O8-H23 158°; C6-C7-O9-C10 53°; C7-O9-C10-C11 62°; O1 on C2 equatorial; O8 on C7 axial; O9 on C7 equatorial; hydrogen bond O8-H···O1 2.14 Å | 2.94
4: H15-O1-C2-C3 -36°; C6-C7-O8-H23 91°; C6-C7-O9-C10 60°; C7-O9-C10-C11 -150°; O1 on C2 axial; O8 on C7 equatorial; O9 on C7 axial; hydrogen bond O8-H···O1 2.13 Å | 8.41

C=CC[C@H]1CC[C@H]([SiH3])C1

1: C1-C2-C3-C4 118°; C2-C3-C4-C5 178° | 0.00
2: C1-C2-C3-C4 -117°; C2-C3-C4-C5 64° | 0.07
3: C1-C2-C3-C4 -117°; C2-C3-C4-C5 178° | 0.90
4: C1-C2-C3-C4 115°; C2-C3-C4-C5 63° | 0.97
5: C1-C2-C3-C4 -114°; C2-C3-C4-C5 -66° | 2.70